Conformers (computed, gas phase, atoms numbered as in the SMILES, hydrogens last, from a machine-learned potential, ±0.1 kcal/mol)

CC(C)c1ccccc1N(C)C/N=C(\[C@@H]1CCOC1)C(C)(C)C:

conformer	shape	ΔE (kcal/mol)
1	C1-C2-C4-C5 -63°; C8-C9-N10-C11 -26°; C9-N10-C12-N13 -68°; N10-C12-N13-C14 -149°; N13-C14-C15-C16 72°	0.00
2	C1-C2-C4-C5 -42°; C8-C9-N10-C11 94°; C9-N10-C12-N13 -52°; N10-C12-N13-C14 -104°; N13-C14-C15-C16 62°	0.74
3	C1-C2-C4-C5 63°; C8-C9-N10-C11 -104°; C9-N10-C12-N13 -79°; N10-C12-N13-C14 -146°; N13-C14-C15-C16 72°	0.90
4	C1-C2-C4-C5 71°; C8-C9-N10-C11 105°; C9-N10-C12-N13 37°; N10-C12-N13-C14 101°; N13-C14-C15-C16 69°	3.39
5	C1-C2-C4-C5 -62°; C8-C9-N10-C11 101°; C9-N10-C12-N13 -163°; N10-C12-N13-C14 163°; N13-C14-C15-C16 -87°	4.34

CC(C)c1ccccc1N(C)CS:

conformer	shape	ΔE (kcal/mol)
1	C1-C2-C4-C5 -59°; C8-C9-N10-C11 28°; C9-N10-C12-S13 68°; N10-C12-S13-H30 -69°	0.00
2	C1-C2-C4-C5 63°; C8-C9-N10-C11 29°; C9-N10-C12-S13 70°; N10-C12-S13-H30 82°	1.02
3	C1-C2-C4-C5 118°; C8-C9-N10-C11 56°; C9-N10-C12-S13 74°; N10-C12-S13-H30 -78°	2.71
4	C1-C2-C4-C5 -115°; C8-C9-N10-C11 57°; C9-N10-C12-S13 75°; N10-C12-S13-H30 82°	3.21
5	C1-C2-C4-C5 -120°; C8-C9-N10-C11 65°; C9-N10-C12-S13 -165°; N10-C12-S13-H30 63°	3.93

CC(C)c1ccccc1NC(=O)c1cccs1:

conformer	shape	ΔE (kcal/mol)
1	C1-C2-C4-C5 100°; C8-C9-N10-C11 18°; C9-N10-C11-O12 1°; N10-C11-C13-C14 14°	0.00
2	C1-C2-C4-C5 24°; C8-C9-N10-C11 -6°; C9-N10-C11-O12 0°; N10-C11-C13-C14 -180°	0.02
3	C1-C2-C4-C5 64°; C8-C9-N10-C11 -114°; C9-N10-C11-O12 -6°; N10-C11-C13-C14 16°	0.48
4	C1-C2-C4-C5 -119°; C8-C9-N10-C11 24°; C9-N10-C11-O12 -3°; N10-C11-C13-C14 9°	1.52

CC(C)c1ccccc1NC(=O)c1ccncc1:

conformer	shape	ΔE (kcal/mol)
1	C1-C2-C4-C5 99°; C8-C9-N10-C11 20°; C9-N10-C11-O12 0°; N10-C11-C13-C14 27°	0.00
2	C1-C2-C4-C5 63°; C8-C9-N10-C11 -115°; C9-N10-C11-O12 -8°; N10-C11-C13-C14 21°	0.48
3	C1-C2-C4-C5 63°; C8-C9-N10-C11 -114°; C9-N10-C11-O12 -8°; N10-C11-C13-C14 -22°	1.05
4	C1-C2-C4-C5 -118°; C8-C9-N10-C11 24°; C9-N10-C11-O12 -2°; N10-C11-C13-C14 -155°	1.57
5	C1-C2-C4-C5 -56°; C8-C9-N10-C11 121°; C9-N10-C11-O12 171°; N10-C11-C13-C14 -38°	1.62